Interaction energies (computed, gas phase, molecules kept rigid in the shapes that they have in contact, zero with the same shapes far apart, ±0.1 kcal/mol)

O=COCCCl and Oc1ccccc1 (phenol), O···H:

{"distance_angstrom": 1.51, "interaction_energy_kcal_per_mol": -2.4}
{"distance_angstrom": 1.71, "interaction_energy_kcal_per_mol": -6.4}
{"distance_angstrom": 1.91, "interaction_energy_kcal_per_mol": -7.3}
{"distance_angstrom": 2.11, "interaction_energy_kcal_per_mol": -6.8}
{"distance_angstrom": 2.31, "interaction_energy_kcal_per_mol": -5.9}
{"distance_angstrom": 2.61, "interaction_energy_kcal_per_mol": -4.5}
{"distance_angstrom": 2.91, "interaction_energy_kcal_per_mol": -3.3}
{"distance_angstrom": 3.41, "interaction_energy_kcal_per_mol": -2.0}
{"distance_angstrom": 3.91, "interaction_energy_kcal_per_mol": -1.3}
{"distance_angstrom": 4.91, "interaction_energy_kcal_per_mol": -0.6}
{"distance_angstrom": 5.91, "interaction_energy_kcal_per_mol": -0.3}
{"distance_angstrom": 7.91, "interaction_energy_kcal_per_mol": -0.1}

OC[C@@H](O)Cl and Br (hydrogen bromide), O···Br:

{"distance_angstrom": 2.87, "interaction_energy_kcal_per_mol": -2.2}
{"distance_angstrom": 3.07, "interaction_energy_kcal_per_mol": -5.3}
{"distance_angstrom": 3.27, "interaction_energy_kcal_per_mol": -5.9}
{"distance_angstrom": 3.47, "interaction_energy_kcal_per_mol": -5.6}
{"distance_angstrom": 3.67, "interaction_energy_kcal_per_mol": -4.8}
{"distance_angstrom": 3.97, "interaction_energy_kcal_per_mol": -3.6}
{"distance_angstrom": 4.27, "interaction_energy_kcal_per_mol": -2.6}
{"distance_angstrom": 4.77, "interaction_energy_kcal_per_mol": -1.4}
{"distance_angstrom": 5.27, "interaction_energy_kcal_per_mol": -0.8}
{"distance_angstrom": 6.27, "interaction_energy_kcal_per_mol": -0.3}
{"distance_angstrom": 7.27, "interaction_energy_kcal_per_mol": -0.1}
{"distance_angstrom": 9.27, "interaction_energy_kcal_per_mol": 0.0}

C=CCS and CF (fluoromethane), S···C:

{"distance_angstrom": 3.39, "interaction_energy_kcal_per_mol": -1.4}
{"distance_angstrom": 3.59, "interaction_energy_kcal_per_mol": -2.5}
{"distance_angstrom": 3.79, "interaction_energy_kcal_per_mol": -2.7}
{"distance_angstrom": 3.99, "interaction_energy_kcal_per_mol": -2.6}
{"distance_angstrom": 4.19, "interaction_energy_kcal_per_mol": -2.3}
{"distance_angstrom": 4.49, "interaction_energy_kcal_per_mol": -1.8}
{"distance_angstrom": 4.79, "interaction_energy_kcal_per_mol": -1.4}
{"distance_angstrom": 5.29, "interaction_energy_kcal_per_mol": -0.9}
{"distance_angstrom": 5.79, "interaction_energy_kcal_per_mol": -0.6}
{"distance_angstrom": 6.79, "interaction_energy_kcal_per_mol": -0.3}
{"distance_angstrom": 7.79, "interaction_energy_kcal_per_mol": -0.2}
{"distance_angstrom": 9.79, "interaction_energy_kcal_per_mol": -0.1}

OO (hydrogen peroxide) and N#N (nitrogen), H···N:

{"distance_angstrom": 1.86, "interaction_energy_kcal_per_mol": -0.2}
{"distance_angstrom": 2.06, "interaction_energy_kcal_per_mol": -1.5}
{"distance_angstrom": 2.26, "interaction_energy_kcal_per_mol": -1.7}
{"distance_angstrom": 2.46, "interaction_energy_kcal_per_mol": -1.6}
{"distance_angstrom": 2.66, "interaction_energy_kcal_per_mol": -1.3}
{"distance_angstrom": 2.96, "interaction_energy_kcal_per_mol": -1.0}
{"distance_angstrom": 3.26, "interaction_energy_kcal_per_mol": -0.7}
{"distance_angstrom": 3.76, "interaction_energy_kcal_per_mol": -0.4}
{"distance_angstrom": 4.26, "interaction_energy_kcal_per_mol": -0.2}
{"distance_angstrom": 5.26, "interaction_energy_kcal_per_mol": -0.1}
{"distance_angstrom": 6.26, "interaction_energy_kcal_per_mol": 0.0}
{"distance_angstrom": 8.26, "interaction_energy_kcal_per_mol": 0.0}

OCC(O)CO (glycerol) and CCl (chloromethane), H···Cl:

{"distance_angstrom": 2.04, "interaction_energy_kcal_per_mol": -2.1}
{"distance_angstrom": 2.24, "interaction_energy_kcal_per_mol": -4.5}
{"distance_angstrom": 2.44, "interaction_energy_kcal_per_mol": -5.1}
{"distance_angstrom": 2.64, "interaction_energy_kcal_per_mol": -4.8}
{"distance_angstrom": 2.84, "interaction_energy_kcal_per_mol": -4.2}
{"distance_angstrom": 3.14, "interaction_energy_kcal_per_mol": -3.2}
{"distance_angstrom": 3.44, "interaction_energy_kcal_per_mol": -2.4}
{"distance_angstrom": 3.94, "interaction_energy_kcal_per_mol": -1.5}
{"distance_angstrom": 4.44, "interaction_energy_kcal_per_mol": -0.9}
{"distance_angstrom": 5.44, "interaction_energy_kcal_per_mol": -0.4}
{"distance_angstrom": 6.44, "interaction_energy_kcal_per_mol": -0.2}
{"distance_angstrom": 8.44, "interaction_energy_kcal_per_mol": -0.1}

O/C(=C/Cl)CBr and ClC(Cl)Cl (chloroform), Br···Cl:

{"distance_angstrom": 3.54, "interaction_energy_kcal_per_mol": -2.8}
{"distance_angstrom": 3.74, "interaction_energy_kcal_per_mol": -3.8}
{"distance_angstrom": 3.94, "interaction_energy_kcal_per_mol": -4.0}
{"distance_angstrom": 4.14, "interaction_energy_kcal_per_mol": -3.9}
{"distance_angstrom": 4.34, "interaction_energy_kcal_per_mol": -3.5}
{"distance_angstrom": 4.64, "interaction_energy_kcal_per_mol": -2.9}
{"distance_angstrom": 4.94, "interaction_energy_kcal_per_mol": -2.4}
{"distance_angstrom": 5.44, "interaction_energy_kcal_per_mol": -1.6}
{"distance_angstrom": 5.94, "interaction_energy_kcal_per_mol": -1.1}
{"distance_angstrom": 6.94, "interaction_energy_kcal_per_mol": -0.5}
{"distance_angstrom": 7.94, "interaction_energy_kcal_per_mol": -0.2}
{"distance_angstrom": 9.94, "interaction_energy_kcal_per_mol": -0.1}